Geometry (calculated, gas phase, Å, at the energy minimum):

27
C7H14O5S
O -0.2451 1.9417 -0.7722
C 0.5746 -2.0681 -1.2447
S -0.3311 2.6419 1.7341
C 1.2473 1.8803 1.9097
H 1.2639 -0.0483 -1.0418
H 1.0700 -0.5856 -2.7276
H -0.1290 -2.6377 -1.8533
H -1.1198 0.7077 0.6573
H 1.8245 2.0797 1.0119
C -0.7335 1.2484 -1.8911
O -0.1407 4.0094 1.3567
H -1.3737 -3.6093 0.2106
C -1.0510 1.7553 0.3637
O -0.6825 -0.1363 -1.7360
H 1.5496 -2.5514 -1.3537
H 1.7065 2.3510 2.7757
C 0.1880 -2.1728 0.2186
O 0.3523 -1.2470 0.9838
C -0.3899 -3.4854 0.6658
H -1.7827 1.4913 -2.0659
H -2.0489 2.1884 0.2409
H 0.2307 -4.3121 0.3190
H -0.4817 -3.5076 1.7468
H 1.1083 0.8143 2.0665
O -1.1423 2.3128 2.8698
C 0.6482 -0.6399 -1.7200
H -0.1120 1.5793 -2.7246

Structure: CC(=O)CCOCOCS(C)(=O)=O

32
C13H15NO3
C 1.9927 -0.9786 -2.5681
H 0.7117 1.2240 -3.9098
H 3.1169 -1.7425 -0.8967
C -2.1616 2.1432 2.5345
C -1.0507 -0.2230 1.5731
H 1.4896 0.2972 1.5375
H 1.0485 -0.1071 -5.0023
H -0.5420 -1.5313 -0.0343
H -0.6347 0.2268 -4.5082
H 2.7550 -0.9644 1.3394
H -0.9739 -2.3602 1.4714
H 2.6032 -0.0868 -2.7165
H -2.5877 2.6048 0.4834
H 1.4375 -2.3086 -0.9748
H -1.5771 0.4991 -0.3712
C -1.5979 0.7048 0.6911
C -1.0567 0.0464 2.9427
O 0.9084 -1.6833 1.4433
O -0.3847 -1.1651 -2.4150
C 0.4016 0.2152 -4.1862
C -2.1593 1.8840 1.1644
O 1.6934 -0.3615 -0.3216
C 0.5663 -0.6880 -2.9948
C 2.0903 -1.4506 -1.1394
C -0.4524 -1.5016 1.0517
C -1.6056 1.2224 3.4277
H -0.6215 -0.6701 3.6263
H -1.6137 1.4344 4.4869
N -3.1975 4.3436 3.4333
C 1.7541 -0.6397 1.0456
H 2.3827 -1.7444 -3.2448
C -2.7349 3.3609 3.0312

Structure: CC(=O)CCOCOCc1ccc(C#N)cc1

30
C11H15NO3
H 1.8296 1.4563 -1.0659
C 2.2164 1.0623 -0.1375
C 3.5489 0.6858 -0.0267
H 0.0560 -3.0804 -0.8273
C 3.2825 0.0355 2.1341
H 3.7309 -0.3814 3.0267
H 0.3227 -2.4359 0.8152
C -1.3159 -1.5523 -0.2391
H 4.2157 0.7956 -0.8724
H 1.3286 0.2173 3.0054
C -0.0628 1.3064 0.9157
H -3.5434 -0.2944 -2.5610
H 0.7716 -1.4875 -0.6236
H -2.4735 1.2177 0.3545
H -3.6169 -0.3116 -0.7890
C -1.8839 -1.2746 -1.6177
C -1.8905 1.5678 -0.5069
C -2.9556 -0.2006 -1.6517
H -0.6396 0.7225 1.6411
H -1.8775 2.6595 -0.5437
O -2.4346 1.1234 -1.6924
N 4.0931 0.1788 1.0835
H -2.3189 -2.2196 -1.9600
C 1.9352 0.3767 2.1239
C 0.0461 -2.1851 -0.2043
O -1.9480 -1.3183 0.7702
H -0.1582 2.3674 1.1819
C 1.3818 0.9064 0.9644
O -0.5608 1.0892 -0.3881
H -1.0790 -1.0269 -2.3093

Structure: CC(=O)CCOCOCc1ccncc1

25
C7H14O4
H -0.1833 3.5595 0.3905
H 2.1745 -1.6395 1.0213
H -1.9816 0.5934 -0.7690
H -2.0665 -2.3822 -0.1034
H 2.8164 1.5311 0.4087
O 2.2401 -0.2136 -0.4562
H -3.3604 -0.2402 -0.0397
C 0.7676 1.7090 -0.0758
O 0.3824 -1.4924 0.1746
C 1.7690 -1.4391 0.0272
H -0.4801 2.2398 1.5329
O 0.2729 1.5677 -1.1689
H -2.3527 -1.6901 -1.6984
H 1.7644 0.5402 1.4181
H -0.0512 -2.5065 -1.5665
H -0.8965 -0.4812 1.1980
O -1.7600 -0.0556 1.1856
C 1.9467 0.8682 0.3887
C -0.3312 -1.5734 -1.0689
C -2.2747 -0.2434 -0.1284
H 1.0773 3.0821 1.5632
H 2.1129 -2.1848 -0.6907
C 0.2765 2.7276 0.9154
H -0.0492 -0.7292 -1.6987
C -1.8132 -1.5472 -0.7596

Structure: CC(=O)COCOCCCO

19
C5H10O4
H 0.5876 -2.0864 -0.4973
H -1.8093 -2.4465 -0.2512
C 0.2626 1.4173 -0.2451
O -0.5929 1.7051 -1.0600
H 1.2984 2.5858 1.2016
O 1.5634 -0.5398 0.4408
H 2.2851 0.9458 -0.7124
O -1.3738 -1.0194 -1.5697
H 1.0868 -0.0839 -1.5317
H -0.4760 2.7648 1.2256
C 0.3447 2.0658 1.1030
O -0.6838 -0.9779 0.6727
C -1.6802 -1.3639 -0.2587
H -1.3266 -0.0555 -1.6313
H 0.8511 -2.1948 1.2807
C 0.5880 -1.5425 0.4513
H -2.5838 -0.8743 0.1002
C 1.3465 0.4030 -0.5903
H 0.3123 1.2972 1.8719

Structure: CC(=O)COCOCO

29
C12H13NO3
H 0.5590 -3.4740 -1.2055
C -1.8744 0.5651 -1.4762
C -0.5748 1.6510 2.0004
H 0.3331 -2.2282 2.0138
C 0.7611 -0.2471 1.3256
H -1.5713 0.6128 -0.4305
C 0.2090 -2.8213 -0.4038
O -0.2727 0.8446 -3.2263
H -2.6528 -0.1951 -1.5397
C 1.1217 -1.7048 1.4647
C 0.1353 2.4624 1.1157
H 1.7055 2.5560 -0.3470
C -0.7038 0.1650 -2.3223
H -0.8265 -0.3314 2.7658
O -0.5988 -1.7977 -0.9064
C -0.1973 3.8528 0.9992
H -1.3708 2.0753 2.5946
H -2.2481 1.5271 -1.8118
O 1.3680 -2.3578 0.2297
C 1.1634 1.9216 0.3388
H 2.0471 -1.7976 2.0324
H -0.4176 -3.3717 0.3001
N -0.4704 4.9747 0.9081
C 1.4764 0.5765 0.4560
H 1.0348 -0.9599 -1.8751
C -0.2617 0.3015 2.0941
H 2.2754 0.1555 -0.1386
H -0.1235 -1.7937 -2.9220
C -0.0255 -1.1616 -2.0339

Structure: CC(=O)COCOCc1ccc(C#N)cc1